Electron affinities of radicals (calculated, isolated molecules, 298.15 K, ±0.5 kcal/mol)

radical                          anion                             electron affinity (kcal/mol)
CN(C)COc1cccc([NH])c1            CN(C)COc1cccc([NH-])c1            38.8
C=CC12CCCC1(F)CC[N]C2            C=CC12CCCC1(F)CC[N-]C2            27.4
[O]C(=O)c1cc(=O)[nH]c(=O)[nH]1   O=C([O-])c1cc(=O)[nH]c(=O)[nH]1   110.4
O=C1C=C(C(=O)O)NC(=O)[N]1        O=C(O)c1cc(=O)[n-]c(=O)[nH]1      96.2
O=C1C=C(C(=O)O)[N]C(=O)N1        O=C(O)c1cc(=O)[nH]c(=O)[n-]1      96.8
C=C[CH]C(=O)Nc1cccc(NC(C)=O)c1   C=C[CH-]C(=O)Nc1cccc(NC(C)=O)c1   43.1
C=CCC(=O)[N]c1cccc(NC(C)=O)c1    C=CCC(=O)[N-]c1cccc(NC(C)=O)c1    69.9
C=CCC(=O)Nc1cccc([N]C(C)=O)c1    C=CCC(=O)Nc1cccc([N-]C(C)=O)c1    65.6
[CH2]C(=O)Nc1cccc(NC(=O)CC=C)c1  C=CCC(=O)Nc1cccc(NC([CH2-])=O)c1  47.7
[CH2]C(=O)NCC(C)ON=O             [CH2-]C(=O)NCC(C)ON=O             41.2
CC(=O)[N]CC(C)ON=O               CC(=O)[N-]CC(C)ON=O               69.9
[CH2]S(=O)C(C)=NC                [CH2-]S(=O)C(C)=NC                46.7
[NH]Cc1cc(S)on1                  [NH-]Cc1cc(S)on1                  30.3
NCc1cc([S])on1                   NCc1cc([S-])on1                   66.4
[C]#CC(N)C(=O)NCC=C              [C-]#CC(N)C(=O)NCC=C              83.2
C#C[C](N)C(=O)NCC=C              C#C[C-](N)C(=O)NCC=C              30.9
C#CC([NH])C(=O)NCC=C             C#CC([NH-])C(=O)NCC=C             44.7
C#CC(N)C(=O)[N]CC=C              C#CC(N)C(=O)[N-]CC=C              71.2